# Electron affinities of radicals (calculated, isolated molecules, 298.15 K, from a machine-learned potential, ±0.018 eV)

radical: anion; electron affinity (eV)
- CS(=O)[CH]O[SiH3]: CS(=O)[CH-]O[SiH3]; 1.598
- CSCO[SiH2][NH]: CSCO[SiH2][NH-]; 2.512